Enthalpies of isomers (computed, gas phase, 298.15 K):

C14H22N2O3S (±0.9 kcal/mol)

isomer: relative enthalpy (kcal/mol)
CC(=O)[C@H](Sc1nnco1)[C@@H]1CCCC[C@@H](CCO)C1: 53.6
CCCOc1cc(S[C@H]2CC[C@H](NO)C2)c(C)nc1O: 66.1
CC(=O)N[C@H]1C[C@H](C(N)=O)[C@H]2CCSC[C@]23COC[C@H]13: 0.0
CS[C@H]1O[C@H](C(C)(C)C)C[C@@H]2C[C@@H](C#N)[C@H]([N+](=O)[O-])[C@@H]21: 90.1
CC(=O)Nc1cccc(CN)c1S(=O)(=O)CC(C)(C)C: 21.2

C14H15NO (±0.3 kcal/mol)

CC(=O)/C=C/C=C/C=C\c1ccc(N)cc1: 2.7
CC(=O)/C=C/C=C\C=C/c1ccc(N)cc1: 4.3
CC(=O)/C=C/C=C\C=C\c1ccc(N)cc1: 1.6
CC(=O)/C=C/C=C/C=C/c1ccc(N)cc1: 0.0

C5H7FO3S (±0.2 kcal/mol)

C[S@](=O)C(=O)/C=C/[C@@H](O)F: 2.4
C[S@](=O)C(=O)/C=C\[C@@H](O)F: 0.0
C[S@](=O)C(=O)/C=C\[C@H](O)F: 3.2
C[S@](=O)C(=O)/C=C/[C@H](O)F: 2.4